Reaction thermochemistry, calculated (isolated molecules, 298.15 K, ±0.8 kcal/mol)

reaction,reaction enthalpy (kcal/mol),Gibbs energy of reaction (kcal/mol)
CS(=O)c1ccc2cc(F)oc2c1 + O → CSc1ccc2cc(F)oc2c1 + OO,51.8,50.1
Fc1cc2ccc(SCCl)cc2o1 + Cl → CSc1ccc2cc(F)oc2c1 + ClCl,27.5,26.5
CSc1ccc2cc(F)oc2c1Cl + Cl → CSc1ccc2cc(F)oc2c1 + ClCl,26.7,26.0
CSc1cc([N+](=O)[O-])c2cc(F)oc2c1 + O → CSc1ccc2cc(F)oc2c1 + O[N+](=O)[O-],30.4,28.5
CSc1ccc2cc(NC(C)=O)oc2c1[N+](=O)[O-] + O → CSc1ccc2cc(NC(C)=O)oc2c1 + O[N+](=O)[O-],23.5,22.1
CC(=O)Nc1cc2ccc(SCCl)cc2o1 + Cl → CSc1ccc2cc(NC(C)=O)oc2c1 + ClCl,27.8,26.8
CSc1ccc2c(Cl)c(NC(C)=O)oc2c1 + Cl → CSc1ccc2cc(NC(C)=O)oc2c1 + ClCl,23.4,22.5
CC(=O)O + CSc1ccc2cc(N)oc2c1 → CSc1ccc2cc(NC(C)=O)oc2c1 + O,-1.3,0.3
CSc1cc2oc(OC(C)=O)cc2cc1Cl + Cl → CSc1ccc2cc(OC(C)=O)oc2c1 + ClCl,27.5,26.9
CC(=O)Oc1cc2ccc(S(C)=O)cc2o1 + O → CSc1ccc2cc(OC(C)=O)oc2c1 + OO,51.5,50.0
CC(=O)O + CSc1ccc2cc(O)oc2c1 → CSc1ccc2cc(OC(C)=O)oc2c1 + O,2.8,4.8
CSc1ccc2cc(OC(C)=O)oc2c1Cl + Cl → CSc1ccc2cc(OC(C)=O)oc2c1 + ClCl,26.4,25.9
CS(=O)c1ccc2cc(S)oc2c1 + O → CSc1ccc2cc(S)oc2c1 + OO,50.5,49.1
CSc1ccc2c(Cl)c(S)oc2c1 + Cl → CSc1ccc2cc(S)oc2c1 + ClCl,25.6,25.5
CSc1cc2oc(S)cc2cc1[N+](=O)[O-] + O → CSc1ccc2cc(S)oc2c1 + O[N+](=O)[O-],24.8,23.6
CSc1cc2oc(S)cc2cc1Cl + Cl → CSc1ccc2cc(S)oc2c1 + ClCl,26.9,26.5
O=[N+]([O-])c1cc2ccc(SCCl)cc2o1 + Cl → CSc1ccc2cc([N+](=O)[O-])oc2c1 + ClCl,25.3,24.6
CSc1cc([N+](=O)[O-])c2cc([N+](=O)[O-])oc2c1 + O → CSc1ccc2cc([N+](=O)[O-])oc2c1 + O[N+](=O)[O-],27.8,26.3
CSc1ccc2cc(N)oc2c1 + 2 O → CSc1ccc2cc([N+](=O)[O-])oc2c1 + 3 [H][H],116.0,113.2
CSc1ccc2cc([N+](=O)[O-])oc2c1[N+](=O)[O-] + O → CSc1ccc2cc([N+](=O)[O-])oc2c1 + O[N+](=O)[O-],18.6,17.6
CSc1ccc2cc([N+](=O)[O-])oc2c1 + O → CSc1ccc2ccoc2c1 + O[N+](=O)[O-],25.3,24.0
CSc1ccc2ccoc2c1Cl + Cl → CSc1ccc2ccoc2c1 + ClCl,26.2,25.8
CSc1ccc2ccoc2c1[N+](=O)[O-] + O → CSc1ccc2ccoc2c1 + O[N+](=O)[O-],21.9,20.8
ClCSc1ccc2ccoc2c1 + Cl → CSc1ccc2ccoc2c1 + ClCl,26.7,26.1
Cc1oc2cc(Br)ccc2c1Cl + Cl → Cc1cc2ccc(Br)cc2o1 + ClCl,27.0,26.7
Cc1cc2c(Cl)cc(Br)cc2o1 + Cl → Cc1cc2ccc(Br)cc2o1 + ClCl,29.1,28.7
ClCc1cc2ccc(Br)cc2o1 + Cl → Cc1cc2ccc(Br)cc2o1 + ClCl,24.7,24.2
Cc1oc2cc(Br)ccc2c1[N+](=O)[O-] + O → Cc1cc2ccc(Br)cc2o1 + O[N+](=O)[O-],27.7,26.6
Cc1cc2c([N+](=O)[O-])cc(C#N)cc2o1 + O → Cc1cc2ccc(C#N)cc2o1 + O[N+](=O)[O-],28.4,27.0
C#N + Cc1ccc2cc(C)oc2c1 → Cc1cc2ccc(C#N)cc2o1 + C,-9.8,-8.7
Cc1cc2ccc(C#N)c(Cl)c2o1 + Cl → Cc1cc2ccc(C#N)cc2o1 + ClCl,25.9,25.4
Cc1oc2cc(C#N)ccc2c1[N+](=O)[O-] + O → Cc1cc2ccc(C#N)cc2o1 + O[N+](=O)[O-],26.7,25.5